Calculated positions (Å), relaxed molecules. Atoms in the order of the SMILES, hydrogens last

C/N=C(\C[S@@](C)=O)C(=O)OC:

atom  x (Å)  y (Å)  z (Å)
C1    0.73   -1.93  -1.92
N2    0.18   -1.56  -0.64
C3    -0.37  -0.43  -0.44
C4    -0.57  0.69   -1.42
S5    0.91   1.74   -1.68
C6    1.21   2.16   0.04
O7    2.02   0.85   -2.09
C8    -0.92  -0.15  0.94
O9    -1.48  0.89   1.21
O10   -0.73  -1.14  1.80
C11   -1.26  -0.89  3.11
H12   0.55   -1.21  -2.73
H13   0.33   -2.90  -2.19
H14   1.81   -2.03  -1.81
H15   -0.80  0.32   -2.42
H16   -1.36  1.35   -1.09
H17   0.33   2.63   0.47
H18   1.49   1.26   0.58
H19   2.05   2.86   0.02
H20   -2.32  -0.69  3.05
H21   -0.76  -0.03  3.55
H22   -1.06  -1.79  3.67

CC(C)(C)CC(=N)C=O:

atom  x (Å)  y (Å)  z (Å)
C1    1.96   -0.30  -0.89
C2    0.58   -0.40  -0.25
C3    -0.44  -0.80  -1.31
C4    0.60   -1.45  0.85
C5    0.24   1.00   0.33
C6    -1.14  1.10   0.91
N7    -1.51  0.79   2.09
C8    -2.24  1.64   0.04
O9    -2.07  2.07   -1.07
H10   2.71   0.00   -0.16
H11   1.96   0.43   -1.70
H12   2.26   -1.26  -1.31
H13   -0.52  -0.04  -2.10
H14   -1.44  -0.93  -0.88
H15   -0.15  -1.74  -1.77
H16   1.33   -1.19  1.62
H17   -0.37  -1.56  1.33
H18   0.88   -2.42  0.44
H19   0.34   1.74   -0.46
H20   0.97   1.23   1.11
H21   -0.72  0.46   2.64
H22   -3.23  1.63   0.53

O=C(/C=C/S)CCc1ccccc1:

atom  x (Å)  y (Å)  z (Å)
O1    -0.69  -2.64  1.39
C2    -0.19  -1.58  1.71
C3    0.26   -1.30  3.09
C4    0.13   -2.24  4.03
S5    0.59   -2.15  5.70
C6    0.01   -0.45  0.72
C7    -0.48  -0.78  -0.69
C8    -0.27  0.37   -1.63
C9    0.92   0.49   -2.34
C10   1.14   1.58   -3.19
C11   0.17   2.56   -3.32
C12   -1.03  2.45   -2.62
C13   -1.24  1.36   -1.78
H14   0.70   -0.34  3.31
H15   -0.31  -3.19  3.76
H16   1.08   -0.91  5.67
H17   -0.50  0.44   1.10
H18   1.07   -0.20  0.70
H19   0.04   -1.67  -1.05
H20   -1.54  -1.04  -0.64
H21   1.68   -0.27  -2.25
H22   2.07   1.65   -3.74
H23   0.33   3.40   -3.98
H24   -1.79  3.20   -2.72
H25   -2.17  1.27   -1.23

Cc1ccc(CO/C=C/c2ccccc2)cc1:

atom  x (Å)  y (Å)  z (Å)
C1    4.32   -1.44  -1.53
C2    2.89   -1.72  -1.16
C3    2.54   -1.92  0.18
C4    1.22   -2.17  0.54
C5    0.22   -2.21  -0.42
C6    -1.21  -2.51  -0.04
O7    -1.57  -2.02  1.24
C8    -1.73  -0.68  1.37
C9    -1.52  0.26   0.44
C10   -1.75  1.69   0.69
C11   -2.64  2.16   1.65
C12   -2.80  3.52   1.87
C13   -2.08  4.45   1.11
C14   -1.20  3.99   0.13
C15   -1.04  2.63   -0.08
C16   0.56   -2.01  -1.75
C17   1.89   -1.77  -2.12
H18   4.42   -1.29  -2.61
H19   4.69   -0.55  -1.03
H20   4.97   -2.27  -1.25
H21   3.30   -1.88  0.94
H22   0.96   -2.32  1.58
H23   -1.89  -2.10  -0.79
H24   -1.37  -3.58  0.02
H25   -2.05  -0.44  2.37
H26   -1.12  0.00   -0.53
H27   -3.23  1.46   2.22
H28   -3.50  3.87   2.62
H29   -2.21  5.51   1.28
H30   -0.65  4.70   -0.46
H31   -0.35  2.28   -0.83
H32   -0.21  -2.03  -2.51
H33   2.13   -1.61  -3.16